## Computed conformers (gas phase, atoms numbered as in the SMILES, hydrogens last, machine-learned potential, ±0.1 kcal/mol)

### Cc1ccc(COCOCC(F)F)cc1

conformer: shape | energy above the lowest (kcal/mol)
- 1: C4-C5-C6-O7 56°; C5-C6-O7-C8 86°; C6-O7-C8-O9 -66°; O7-C8-O9-C10 -67°; C8-O9-C10-C11 160° | 0.00
- 2: C4-C5-C6-O7 -126°; C5-C6-O7-C8 87°; C6-O7-C8-O9 -65°; O7-C8-O9-C10 -68°; C8-O9-C10-C11 161° | 0.02
- 3: C4-C5-C6-O7 60°; C5-C6-O7-C8 91°; C6-O7-C8-O9 -61°; O7-C8-O9-C10 -66°; C8-O9-C10-C11 -102° | 1.08
- 4: C4-C5-C6-O7 -137°; C5-C6-O7-C8 -175°; C6-O7-C8-O9 69°; O7-C8-O9-C10 64°; C8-O9-C10-C11 176° | 2.09
- 5: C4-C5-C6-O7 -146°; C5-C6-O7-C8 179°; C6-O7-C8-O9 67°; O7-C8-O9-C10 68°; C8-O9-C10-C11 97° | 2.14

### Cc1ccc(COCOCC2CC2)cc1

- 1: C4-C5-C6-O7 -53°; C5-C6-O7-C8 -88°; C6-O7-C8-O9 63°; O7-C8-O9-C10 70°; C8-O9-C10-C11 -163° | 0.00
- 2: C4-C5-C6-O7 118°; C5-C6-O7-C8 -64°; C6-O7-C8-O9 -62°; O7-C8-O9-C10 -67°; C8-O9-C10-C11 -179° | 0.00
- 3: C4-C5-C6-O7 -122°; C5-C6-O7-C8 66°; C6-O7-C8-O9 66°; O7-C8-O9-C10 68°; C8-O9-C10-C11 -115° | 0.73
- 4: C4-C5-C6-O7 85°; C5-C6-O7-C8 -178°; C6-O7-C8-O9 67°; O7-C8-O9-C10 68°; C8-O9-C10-C11 -179° | 0.82
- 5: C4-C5-C6-O7 -30°; C5-C6-O7-C8 180°; C6-O7-C8-O9 67°; O7-C8-O9-C10 67°; C8-O9-C10-C11 -179° | 1.08